**Conformers, computed (isolated molecules, atoms numbered as in the SMILES, hydrogens last, from a machine-learned potential, ±0.004 eV)**

CO[C@@H]1CCCC[C@@H]2[C@@H](C(=O)O)OCC[C@H]2N1:

conformer	shape	relative energy (eV)
1	C1-O2-C3-C4 -167°; C8-C9-C10-O11 -106°; C9-C10-O12-H32 -179°; C7 on C8 equatorial; C10 on C9 equatorial; N17 on C16 equatorial	0.000
2	C1-O2-C3-C4 -167°; C8-C9-C10-O11 66°; C9-C10-O12-H32 179°; C7 on C8 equatorial; C10 on C9 equatorial; N17 on C16 equatorial	0.019
3	C1-O2-C3-C4 -75°; C8-C9-C10-O11 -117°; C9-C10-O12-H32 179°; C7 on C8 equatorial; C10 on C9 equatorial; N17 on C16 equatorial	0.098
4	C1-O2-C3-C4 -74°; C8-C9-C10-O11 49°; C9-C10-O12-H32 -178°; C7 on C8 equatorial; C10 on C9 equatorial; N17 on C16 equatorial	0.100
5	C1-O2-C3-C4 -63°; C8-C9-C10-O11 -41°; C9-C10-O12-H32 -2°; hydrogen bond O12-H···O13 1.91 Å	0.110

CO[C@@H]1CCCC[C@@H]2[C@H](CCO[C@H]2C(=O)O)N1:

conformer	shape	relative energy (eV)
1	C1-O2-C3-C4 -81°; O12-C13-C14-O15 -162°; C13-C14-O16-H37 -7°; C7 on C8 equatorial; N17 on C9 equatorial; C14 on C13 equatorial; hydrogen bond O16-H···O12 1.90 Å	0.000
2	C1-O2-C3-C4 54°; O12-C13-C14-O15 -161°; C13-C14-O16-H37 -7°; C7 on C8 equatorial; N17 on C9 equatorial; C14 on C13 equatorial; hydrogen bond O16-H···O12 1.90 Å	0.013
3	C1-O2-C3-C4 -81°; O12-C13-C14-O15 -134°; C13-C14-O16-H37 179°; C7 on C8 equatorial; N17 on C9 equatorial; C14 on C13 equatorial	0.066
4	C1-O2-C3-C4 55°; O12-C13-C14-O15 -131°; C13-C14-O16-H37 179°; C7 on C8 equatorial; N17 on C9 equatorial; C14 on C13 equatorial	0.076
5	C1-O2-C3-C4 -81°; O12-C13-C14-O15 47°; C13-C14-O16-H37 -178°; C7 on C8 equatorial; N17 on C9 equatorial; C14 on C13 equatorial	0.091